# Computed reaction enthalpies from bond strengths (gas phase, 298.15 K, bond dissociation enthalpies in kcal/mol, ±0.5 kcal/mol)

CN=C(CO)C(F)(F)F + [H][H] -> F + CN=C(CO)C(F)F
Broken: F-C in CN=C(CO)C(F)(F)F 117.5, H-H in [H][H] 104.1
Formed: F-H in F 136.3, C-H in CN=C(CO)C(F)F 93.1
ΔH = 221.6 - 229.4 = -7.8 kcal/mol

C=CC(COC)OC=N + O -> CO + C=CC(CO)OC=N
Broken: C-O in C=CC(COC)OC=N 83.1, O-H in O 118.6
Formed: C-O in CO 91.8, O-H in C=CC(CO)OC=N 106.9
ΔH = 201.7 - 198.7 = 3.0 kcal/mol